## Proton affinities, calculated (isolated molecules, 298.15 K, ±0.5 kcal/mol)

### CSc1cc(C2CC2)n[nH]1

ion formed: atom; proton affinity (kcal/mol)
- CSc1cc(C2CC2)[nH+][nH]1: N; 223.8
- C[SH+]c1cc(C2CC2)n[nH]1: S; 192.8

### CC(=O)OC(O)C(O)C=O

- CC(=[OH+])OC(O)C(O)C=O: O; 199.7
- CC(=O)OC([OH2+])C(O)C=O: O; 191.8
- CC(=O)[OH+]C(O)C(O)C=O: O; 181.2

### CN(C)c1cccc(S(=O)(=O)NCCl)c1

- C[NH+](C)c1cccc(S(=O)(=O)NCCl)c1: N; 220.5
- CN(C)c1cccc(S(=O)(=[OH+])NCCl)c1: O; 197.9

### Cc1ccc(C2NC(=O)C2O)cc1

- Cc1ccc(C2NC(=[OH+])C2O)cc1: O; 209.4
- Cc1ccc(C2NC(=O)C2[OH2+])cc1: O; 189.3

### CN(C)C1CCC(C(=O)O)CC1C(C)(C)C

- CN(C)C1CCC(C(O)=[OH+])CC1C(C)(C)C: O; 198.4

### C=CC(OC=CCO)P(C)C

- C=CC(OC=CCO)[PH+](C)C: P; 227.2
- C=CC([OH+]C=CCO)P(C)C: O; 209.5

### C=Cc1cnc(C(=O)O)cn1

- C=Cc1c[nH+]c(C(=O)O)cn1: N; 211.9
- C=Cc1cnc(C(=O)O)c[nH+]1: N; 208.2
- C=Cc1cnc(C(O)=[OH+])cn1: O; 200.4
- C=Cc1cnc(C(=O)[OH2+])cn1: O; 180.8